## Conformers of OCC[C@@H]1COC[C@H](F)C1 (calculated, isolated molecules, atoms numbered as in the SMILES, hydrogens last, ±0.004 eV)

conformer: shape | energy above the lowest (eV)
1: H11-O1-C2-C3 -178°; O1-C2-C3-C4 -56°; C2-C3-C4-C5 -60°; C3 on C4 equatorial; F9 on C8 equatorial | 0.000
2: H11-O1-C2-C3 66°; O1-C2-C3-C4 56°; C2-C3-C4-C5 -176°; C3 on C4 equatorial; F9 on C8 equatorial | 0.001
3: H11-O1-C2-C3 179°; O1-C2-C3-C4 175°; C2-C3-C4-C5 -174°; C3 on C4 equatorial; F9 on C8 equatorial | 0.019
4: H11-O1-C2-C3 67°; O1-C2-C3-C4 72°; C2-C3-C4-C5 -65°; C3 on C4 equatorial; F9 on C8 equatorial | 0.028
5: H11-O1-C2-C3 61°; O1-C2-C3-C4 -177°; C2-C3-C4-C5 -65°; C3 on C4 equatorial; F9 on C8 equatorial | 0.032